Calculated deprotonation enthalpies (gas phase, 298.15 K, ±0.4 kcal/mol):

**CC(C)COO**

ion formed: atom; deprotonation enthalpy (kcal/mol)
CC(C)CO[O-]: O; 369.0

**CSCCCCO**

CSCCCC[O-]: O; 368.5